Tautomeric equilibria (calculated, isolated molecules, 298.15 K, from a machine-learned potential, ±2 kJ/mol):

tautomer A: tautomer B | ΔH (A to B) (kJ/mol) | ΔG (A to B) (kJ/mol)
CC(=O)OCC(C)N[N+](=O)[O-]: C=C(O)OCC(C)N[N+](=O)[O-] | 112 | 113